## Computed bond lengths and angles of C=CCS(=O)(=O)NCOC (isolated molecules, atoms numbered as in the SMILES, hydrogens last)

bond	length (Å)
C1=C2	1.332
C2-C3	1.493
C3-S4	1.782
S4=O5	1.426
S4=O6	1.427
S4-N7	1.639
N7-C8	1.428
C8-O9	1.415
O9-C10	1.414

angle	value (degrees)
C1-C2-C3	122.8
C2-C3-S4	111.5
C3-S4-O5	107.4
C3-S4-O6	107.7
C3-S4-N7	106.4
O5-S4-O6	121.9
O5-S4-N7	106.1
O6-S4-N7	106.4
S4-N7-C8	120.2
N7-C8-O9	110.9
C8-O9-C10	110.7